Computed reaction enthalpies from bond strengths (gas phase, 298.15 K, bond dissociation enthalpies in kcal/mol, ±0.5 kcal/mol):

NCC(=O)S + hydrogen peroxide, OO → NC(O)C(=O)S + water, O: ΔH -69.8 kcal/mol
  broken: C-H in NCC(=O)S 77.9, O-O in hydrogen peroxide, OO 50.1
  formed: C-O in NC(O)C(=O)S 79.2, H-O in water, O 118.6

O=C(S)CCO + chlorine, ClCl → OCCl + O=C(S)CCl: ΔH -17.7 kcal/mol
  broken: C-C in O=C(S)CCO 83.8, Cl-Cl in chlorine, ClCl 57.8
  formed: C-Cl in OCCl 83.2, C-Cl in O=C(S)CCl 76.1

O=C(S)C[N+](=O)[O-] + hydrogen fluoride, F → O=C(F)C[N+](=O)[O-] + hydrogen sulfide, S: ΔH 0.7 kcal/mol
  broken: C-S in O=C(S)C[N+](=O)[O-] 73.5, F-H in hydrogen fluoride, F 136.3
  formed: C-F in O=C(F)C[N+](=O)[O-] 118.2, S-H in hydrogen sulfide, S 90.9

O=C(S)C[SiH3] + hydrogen peroxide, OO → OC[SiH3] + O=C(O)S: ΔH -58.4 kcal/mol
  broken: C-C in O=C(S)C[SiH3] 79.5, O-O in hydrogen peroxide, OO 50.1
  formed: C-O in OC[SiH3] 86.5, C-O in O=C(O)S 101.5

C#CCCC(=O)SC + water, O → hydroxyacetylene, C#CO + CCC(=O)SC: ΔH 19.4 kcal/mol
  broken: C-C in C#CCCC(=O)SC 125.0, O-H in water, O 118.6
  formed: C-O in hydroxyacetylene, C#CO 122.4, C-H in CCC(=O)SC 101.8

C#CCCSC(C)=O + hydrogen, [H][H] → CSC(C)=O + propyne, C#CC: ΔH -10.1 kcal/mol
  broken: C-C in C#CCCSC(C)=O 72.9, H-H in hydrogen, [H][H] 104.1
  formed: C-H in CSC(C)=O 95.6, C-H in propyne, C#CC 91.5

C#CCSC(C)=O + hydrogen chloride, Cl → chloromethane, CCl + C#CCSC=O: ΔH 14.9 kcal/mol
  broken: C-C in C#CCSC(C)=O 83.6, Cl-H in hydrogen chloride, Cl 103.0
  formed: C-Cl in chloromethane, CCl 83.6, C-H in C#CCSC=O 88.1